Conformers, calculated (isolated molecules, atoms numbered as in the SMILES, hydrogens last, machine-learned potential, ±0.1 kcal/mol):

C=CCS/C=C/C(C)(C)C:

conformer: shape | ΔE (kcal/mol)
1: C1-C2-C3-S4 115°; C2-C3-S4-C5 -65°; C3-S4-C5-C6 -143°; C5-C6-C7-C8 -2° | 0.00
2: C1-C2-C3-S4 -115°; C2-C3-S4-C5 65°; C3-S4-C5-C6 -141°; C5-C6-C7-C8 -3° | 0.23
3: C1-C2-C3-S4 2°; C2-C3-S4-C5 71°; C3-S4-C5-C6 179°; C5-C6-C7-C8 -1° | 1.57

C=CCS/C=C/C(C)=O:

1: C1-C2-C3-S4 -116°; C2-C3-S4-C5 63°; C3-S4-C5-C6 174°; C5-C6-C7-C8 180° | 0.00
2: C1-C2-C3-S4 118°; C2-C3-S4-C5 -61°; C3-S4-C5-C6 -176°; C5-C6-C7-C8 -1° | 0.20
3: C1-C2-C3-S4 118°; C2-C3-S4-C5 74°; C3-S4-C5-C6 -172°; C5-C6-C7-C8 -180° | 1.20
4: C1-C2-C3-S4 -1°; C2-C3-S4-C5 -71°; C3-S4-C5-C6 178°; C5-C6-C7-C8 180° | 1.20
5: C1-C2-C3-S4 2°; C2-C3-S4-C5 69°; C3-S4-C5-C6 -180°; C5-C6-C7-C8 -1° | 1.37

C=CCS/C=C\C(C)=O:

1: C1-C2-C3-S4 119°; C2-C3-S4-C5 -64°; C3-S4-C5-C6 -178°; C5-C6-C7-C8 0° | 0.00
2: C1-C2-C3-S4 1°; C2-C3-S4-C5 72°; C3-S4-C5-C6 180°; C5-C6-C7-C8 1° | 1.13
3: C1-C2-C3-S4 -118°; C2-C3-S4-C5 -77°; C3-S4-C5-C6 173°; C5-C6-C7-C8 0° | 1.42
4: C1-C2-C3-S4 113°; C2-C3-S4-C5 167°; C3-S4-C5-C6 178°; C5-C6-C7-C8 0° | 1.50